Computed positions (Å) and forces (kcal/mol/Å, ±0.2), distorted molecules. Atoms in the order of the SMILES, hydrogens last

CC(=O)NC[C@](N)(C#N)C(=O)O

Energy above the relaxed shape: 160.6 kcal/mol

| atom | x (Å) | y (Å) | z (Å) | Fx (kcal/mol/Å) | Fy (kcal/mol/Å) | Fz (kcal/mol/Å) |
| --- | --- | --- | --- | --- | --- | --- |
| C1 | 2.868 | -0.228 | -1.666 | -92.8 | 119.9 | -5.0 |
| C2 | 1.813 | -0.285 | -0.492 | 203.7 | -274.8 | -172.5 |
| O3 | 1.636 | -1.382 | -0.033 | -2.8 | -87.6 | 50.4 |
| N4 | 1.156 | 0.605 | -0.188 | -279.3 | 470.0 | 53.3 |
| C5 | 0.098 | 0.779 | 0.831 | 30.7 | -177.4 | 72.3 |
| C6 | -1.298 | 0.146 | 0.629 | 39.7 | -13.5 | -169.7 |
| N7 | -1.254 | -1.328 | 0.383 | 98.4 | 29.4 | 66.4 |
| C8 | -1.821 | 0.925 | -0.749 | 134.4 | -275.1 | 597.4 |
| N9 | -2.012 | 1.319 | -1.665 | -115.6 | 238.9 | -545.5 |
| C10 | -2.246 | 0.442 | 1.637 | -65.3 | -4.2 | 115.6 |
| O11 | -2.587 | 1.532 | 2.059 | 17.5 | -26.1 | -27.2 |
| O12 | -2.682 | -0.695 | 2.283 | -16.1 | 40.8 | 6.3 |
| H13 | 3.709 | -0.355 | -1.138 | 82.7 | 1.4 | 32.9 |
| H14 | 2.841 | -0.935 | -2.444 | -19.8 | -24.6 | -12.6 |
| H15 | 2.705 | 0.879 | -2.123 | 26.4 | -57.7 | 18.0 |
| H16 | 1.019 | 1.629 | -0.728 | 39.0 | -89.1 | 23.7 |
| H17 | 0.533 | -0.092 | 1.671 | -25.9 | 69.6 | -32.5 |
| H18 | -0.231 | 1.689 | 1.190 | 26.5 | 59.5 | 13.8 |
| H19 | -0.275 | -1.629 | 0.092 | -19.0 | 17.7 | 28.8 |
| H20 | -1.672 | -1.518 | -0.416 | -76.9 | -23.0 | -102.6 |
| H21 | -2.428 | -1.516 | 1.845 | 14.4 | 6.0 | -11.3 |

C=C[C@H](OC/C=C\NC(C)=O)C(C)=O

Energy above the relaxed shape: 72.1 kcal/mol

| atom | x (Å) | y (Å) | z (Å) | Fx (kcal/mol/Å) | Fy (kcal/mol/Å) | Fz (kcal/mol/Å) |
| --- | --- | --- | --- | --- | --- | --- |
| C1 | 3.207 | -1.796 | -1.505 | 49.6 | 83.8 | 28.0 |
| C2 | 2.045 | -1.473 | -0.930 | 4.0 | -44.8 | -25.5 |
| C3 | 1.650 | -0.070 | -0.538 | 57.5 | -16.0 | 33.2 |
| O4 | 1.143 | -0.287 | 0.742 | -16.6 | 44.2 | 17.2 |
| C5 | 0.945 | 0.990 | 1.484 | -49.3 | -16.2 | -35.6 |
| C6 | 0.068 | 0.558 | 2.639 | 99.9 | 82.4 | 88.5 |
| C7 | -1.207 | 0.403 | 2.744 | -63.6 | -30.8 | -121.1 |
| N8 | -1.872 | 0.226 | 1.465 | 12.1 | -19.4 | -45.4 |
| C9 | -3.201 | -0.226 | 1.339 | 46.1 | 33.0 | 138.6 |
| C10 | -3.661 | -0.466 | 0.024 | -57.1 | -65.4 | -56.3 |
| O11 | -3.882 | -0.269 | 2.410 | 21.6 | -7.1 | -68.4 |
| C12 | 0.711 | 0.461 | -1.566 | -74.4 | 24.9 | 67.4 |
| C13 | 1.267 | 1.123 | -2.720 | -62.1 | -102.5 | -84.0 |
| O14 | -0.492 | 0.409 | -1.272 | 24.3 | -1.6 | -24.2 |
| H15 | 3.639 | -2.679 | -1.802 | -6.3 | -58.2 | -12.1 |
| H16 | 4.107 | -1.071 | -1.486 | -42.9 | -9.3 | -5.8 |
| H17 | 1.321 | -2.353 | -0.802 | 12.9 | 43.9 | -1.3 |
| H18 | 2.532 | 0.660 | -0.358 | -18.7 | -27.6 | -25.8 |
| H19 | 0.337 | 1.735 | 0.737 | 36.6 | -34.2 | 42.5 |
| H20 | 1.907 | 1.428 | 1.854 | -17.5 | -10.4 | -14.4 |
| H21 | 0.470 | 0.924 | 3.660 | -1.1 | -25.7 | -35.5 |
| H22 | -1.848 | 0.265 | 3.546 | -16.2 | -1.1 | 36.1 |
| H23 | -1.231 | 0.141 | 0.554 | -41.2 | 5.5 | 61.5 |
| H24 | -3.931 | -1.569 | -0.174 | 9.0 | 31.1 | 19.8 |
| H25 | -3.011 | -0.277 | -0.809 | 7.5 | 19.5 | -0.6 |
| H26 | -4.639 | 0.013 | -0.002 | 2.2 | 5.9 | -14.7 |
| H27 | 2.012 | 0.318 | -2.977 | -5.7 | 27.9 | -18.7 |
| H28 | 1.703 | 2.007 | -2.566 | 41.5 | 75.6 | 20.8 |
| H29 | 0.401 | 1.236 | -3.526 | 47.8 | -7.5 | 35.6 |

CS(=O)(=O)C1=C[C@H](S)C1

Energy above the relaxed shape: 34.9 kcal/mol

| atom | x (Å) | y (Å) | z (Å) | Fx (kcal/mol/Å) | Fy (kcal/mol/Å) | Fz (kcal/mol/Å) |
| --- | --- | --- | --- | --- | --- | --- |
| C1 | -0.655 | 1.608 | 1.738 | -75.9 | 46.2 | 19.2 |
| S2 | -0.935 | -0.083 | 1.555 | -60.0 | 35.3 | -139.6 |
| O3 | -0.263 | -0.758 | 2.491 | 102.0 | -89.8 | 154.4 |
| O4 | -2.304 | -0.408 | 1.363 | -20.1 | 17.9 | -7.2 |
| C5 | -0.085 | -0.499 | 0.049 | -98.5 | 75.3 | 50.0 |
| C6 | 0.864 | -1.301 | -0.185 | 110.7 | -74.1 | -41.0 |
| C7 | 0.784 | -1.125 | -1.752 | -16.0 | 67.3 | 91.7 |
| S8 | 2.158 | -0.517 | -2.614 | 27.5 | 45.4 | 12.4 |
| C9 | -0.432 | -0.112 | -1.305 | -30.4 | -65.3 | -74.4 |
| H10 | -1.116 | 2.136 | 0.846 | 13.1 | -11.0 | 26.6 |
| H11 | 0.373 | 1.816 | 1.832 | 26.8 | 2.7 | 1.8 |
| H12 | -1.230 | 1.942 | 2.730 | 28.0 | -16.9 | -50.5 |
| H13 | 1.613 | -1.853 | 0.398 | -15.3 | 4.6 | -2.2 |
| H14 | 0.485 | -1.957 | -2.235 | -29.3 | -63.6 | -35.9 |
| H15 | 2.343 | 0.614 | -1.777 | -2.1 | -30.4 | -24.4 |
| H16 | -0.293 | 0.860 | -1.627 | 14.0 | 48.6 | -9.0 |
| H17 | -1.415 | -0.447 | -1.796 | 25.6 | 7.6 | 28.1 |

CS/C(CC=O)=N/O

Energy above the relaxed shape: 54.5 kcal/mol

| atom | x (Å) | y (Å) | z (Å) | Fx (kcal/mol/Å) | Fy (kcal/mol/Å) | Fz (kcal/mol/Å) |
| --- | --- | --- | --- | --- | --- | --- |
| C1 | 2.683 | -0.838 | 0.077 | -116.3 | -34.8 | 135.2 |
| S2 | 1.723 | 0.420 | -0.571 | -18.1 | 78.3 | -46.2 |
| C3 | 0.076 | 0.384 | 0.009 | 18.7 | -132.4 | 117.2 |
| C4 | -0.919 | 1.302 | -0.339 | -84.4 | 61.9 | -4.8 |
| C5 | -1.918 | 0.631 | -1.379 | 100.2 | -43.5 | 208.9 |
| O6 | -2.201 | 1.040 | -2.361 | -66.0 | 118.6 | -237.5 |
| N7 | -0.175 | -0.623 | 0.923 | 6.8 | 36.6 | -40.6 |
| O8 | -1.554 | -0.684 | 1.466 | 22.0 | 89.5 | -85.7 |
| H9 | 3.626 | -0.800 | -0.235 | 82.0 | 2.8 | -34.1 |
| H10 | 2.587 | -0.814 | 1.282 | 15.8 | 3.8 | -58.9 |
| H11 | 2.084 | -1.707 | -0.120 | 14.1 | -25.1 | -9.5 |
| H12 | -1.600 | 1.571 | 0.586 | 33.1 | -15.2 | -35.8 |
| H13 | -0.543 | 2.243 | -0.749 | -1.3 | -4.2 | -2.7 |
| H14 | -2.237 | -0.305 | -1.118 | -19.8 | -68.3 | 37.0 |
| H15 | -1.455 | -1.361 | 2.050 | 13.2 | -67.8 | 57.5 |

OB(O)CBC1CCC1

Energy above the relaxed shape: 75.6 kcal/mol

| atom | x (Å) | y (Å) | z (Å) | Fx (kcal/mol/Å) | Fy (kcal/mol/Å) | Fz (kcal/mol/Å) |
| --- | --- | --- | --- | --- | --- | --- |
| O1 | 0.352 | 0.527 | -3.615 | 1.0 | -22.3 | 0.6 |
| B2 | 0.727 | -0.586 | -2.863 | -19.6 | 26.5 | 59.6 |
| O3 | 2.032 | -1.080 | -2.878 | -91.4 | -28.2 | 73.8 |
| C4 | -0.331 | -1.026 | -1.594 | 80.7 | -9.5 | -18.5 |
| B5 | -0.294 | 0.115 | -0.530 | -65.6 | 26.5 | -19.9 |
| C6 | 0.165 | 0.143 | 0.970 | -9.0 | -44.6 | -114.5 |
| C7 | 0.186 | 1.302 | 1.803 | 211.0 | 14.8 | 86.7 |
| C8 | -0.266 | 0.491 | 2.952 | -159.8 | 72.8 | -1.9 |
| C9 | -0.937 | -0.319 | 1.914 | 59.8 | -180.2 | 8.4 |
| H10 | -0.544 | 0.848 | -3.398 | 20.0 | -10.2 | -2.2 |
| H11 | 2.362 | -0.738 | -3.627 | 61.8 | 42.2 | -96.4 |
| H12 | -1.267 | -1.190 | -2.105 | -10.5 | -2.7 | 5.4 |
| H13 | 0.187 | -1.937 | -1.235 | -18.8 | -0.3 | -2.9 |
| H14 | -1.109 | 1.020 | -0.915 | 23.3 | -8.1 | 12.0 |
| H15 | 1.029 | -0.489 | 0.945 | 16.9 | -7.2 | 24.5 |
| H16 | -0.288 | 2.136 | 1.593 | -64.2 | 84.0 | -29.1 |
| H17 | 1.363 | 1.657 | 2.061 | -63.3 | -7.7 | -22.4 |
| H18 | -1.086 | 0.880 | 3.582 | 14.4 | 15.1 | 4.3 |
| H19 | 0.319 | 0.015 | 3.580 | 81.2 | -53.3 | 51.7 |
| H20 | -0.908 | -1.533 | 2.116 | -2.0 | 60.1 | -10.0 |
| H21 | -1.867 | -0.219 | 1.517 | -65.7 | 32.4 | -9.1 |

C[Si](C)(C)[C@H]1C[C@H]1/C=C\c1ccco1

Energy above the relaxed shape: 15.9 kcal/mol

| atom | x (Å) | y (Å) | z (Å) | Fx (kcal/mol/Å) | Fy (kcal/mol/Å) | Fz (kcal/mol/Å) |
| --- | --- | --- | --- | --- | --- | --- |
| C1 | 0.476 | 1.020 | 2.679 | 32.7 | -25.7 | -9.3 |
| Si2 | 1.437 | 0.060 | 1.314 | -20.6 | -11.7 | 23.5 |
| C3 | 1.781 | 1.174 | -0.108 | -10.4 | 33.6 | -8.6 |
| C4 | 3.026 | -0.579 | 2.092 | -47.2 | -57.6 | -27.0 |
| C5 | 0.427 | -1.442 | 0.688 | 56.7 | 48.6 | 27.8 |
| C6 | -0.613 | -2.087 | 1.508 | -11.2 | -54.4 | 45.7 |
| C7 | -0.974 | -1.329 | 0.328 | -72.0 | 5.8 | -70.0 |
| C8 | -1.807 | -0.063 | 0.447 | 47.0 | -68.3 | 5.4 |
| C9 | -2.169 | 0.677 | -0.557 | -32.2 | 61.1 | -32.7 |
| C10 | -1.803 | 0.590 | -1.945 | 4.5 | -16.7 | 8.6 |
| C11 | -0.885 | -0.148 | -2.633 | -1.6 | 13.8 | -16.9 |
| C12 | -1.034 | 0.238 | -4.024 | 24.5 | -18.5 | 14.7 |
| C13 | -2.029 | 1.130 | -4.042 | -18.9 | 20.0 | 0.5 |
| O14 | -2.526 | 1.381 | -2.781 | 9.6 | -8.6 | -21.8 |
| H15 | 1.181 | 1.713 | 3.125 | 1.6 | 5.3 | 2.2 |
| H16 | -0.335 | 1.557 | 2.270 | -22.3 | 14.9 | -8.6 |
| H17 | 0.133 | 0.359 | 3.469 | -2.6 | -2.3 | 1.2 |
| H18 | 2.358 | 2.075 | 0.197 | -6.7 | -12.4 | -1.6 |
| H19 | 2.370 | 0.676 | -0.866 | 1.7 | -3.6 | -7.2 |
| H20 | 0.834 | 1.564 | -0.579 | 19.7 | -12.1 | 9.2 |
| H21 | 2.800 | -1.293 | 2.895 | 0.2 | 7.1 | -0.8 |
| H22 | 3.578 | -1.153 | 1.353 | 2.7 | -2.5 | -5.1 |
| H23 | 3.645 | 0.151 | 2.424 | 40.9 | 52.8 | 27.0 |
| H24 | 1.008 | -2.083 | 0.083 | 11.9 | -17.5 | -14.4 |
| H25 | -0.894 | -1.732 | 2.501 | 6.0 | 8.3 | -7.7 |
| H26 | -0.678 | -3.192 | 1.496 | 0.3 | 17.7 | -6.1 |
| H27 | -1.256 | -1.953 | -0.588 | 5.1 | 22.1 | 30.2 |
| H28 | -2.125 | 0.149 | 1.413 | -14.6 | 12.1 | 34.5 |
| H29 | -2.828 | 1.544 | -0.364 | 8.1 | -12.5 | -0.5 |
| H30 | -0.137 | -0.787 | -2.212 | 1.2 | -3.9 | 1.8 |
| H31 | -0.389 | -0.077 | -4.845 | -12.3 | 2.6 | 6.1 |
| H32 | -2.483 | 1.681 | -4.842 | -1.8 | 2.2 | 0.3 |